Computed bond dissociation enthalpies (gas phase, 298.15 K, some bonds left out, from a machine-learned potential, ±0.02 eV):

C#CC1CCCC(C(=O)OC)O1

bond: radicals formed; bond dissociation enthalpy (eV)
C-H: C#C[C]1CCCC(C(=O)OC)O1 + [H]; 3.750
C-O: C#CC1CCCC(C([O])=O)O1 + [CH3]; 3.784
C-C: C#CC1CCC[CH]O1 + CO[C]=O; 3.819
C-O: C#CC1CCCC([C]=O)O1 + C[O]; 4.280
C-H: C#CC1CCCC(C(=O)O[CH2])O1 + [H]; 4.307
C-H: C#CC1C[CH]CC(C(=O)OC)O1 + [H]; 4.315
C-H: C#CC1CC[CH]C(C(=O)OC)O1 + [H]; 4.365
C-H: C#CC1[CH]CCC(C(=O)OC)O1 + [H]; 4.385
C-C: [C]#C + COC(=O)C1CCC[CH]O1; 5.216
C-H: [C]#CC1CCCC(C(=O)OC)O1 + [H]; 5.750

C=CC(C#N)OCC=COC(C)=O

C-O: C=C[CH]C#N + CC(=O)OC=CC[O]; 2.882
C-O: C=CC([O])C#N + [CH2]C=COC(C)=O; 3.214
C-H: C=C[C](C#N)OCC=COC(C)=O + [H]; 3.294
C-O: C=CC(C#N)OCC=C[O] + C[C]=O; 3.338
C-H: C=CC(C#N)O[CH]C=COC(C)=O + [H]; 3.665
C-C: [CH]=C + CC(=O)OC=CCO[CH]C#N; 3.912
C-C: C=CC(C#N)OCC=CO[C]=O + [CH3]; 4.246
C-H: [CH2]C(=O)OC=CCOC(C#N)C=C + [H]; 4.273
C-C: C=C[CH]OCC=COC(C)=O + [C]#N; 4.338
C-O: [CH]=CCOC(C#N)C=C + CC([O])=O; 4.453
C-C: [CH2]OC(C#N)C=C + [CH]=COC(C)=O; 4.492
C-H: C=CC(C#N)OCC=[C]OC(C)=O + [H]; 4.809
C-H: C=[C]C(C#N)OCC=COC(C)=O + [H]; 4.822
C-H: [CH]=CC(C#N)OCC=COC(C)=O + [H]; 4.865
C-H: C=CC(C#N)OC[C]=COC(C)=O + [H]; 4.907

C#Cc1ccoc1Br

C-Br: C#Cc1[c]occ1 + [Br]; 3.763
C-H: C#Cc1c[c]oc1Br + [H]; 5.229
C-H: C#Cc1[c]coc1Br + [H]; 5.243
C-H: [C]#Cc1ccoc1Br + [H]; 5.610
C-C: [C]#C + Brc1[c]cco1; 6.407

C=Cc1cc(C(=O)O)cc(Br)n1

C-Br: C=Cc1cc(C(=O)O)c[c]n1 + [Br]; 3.351
C-C: C=Cc1c[c]cc(Br)n1 + O=[C]O; 4.532
C-O: C=Cc1cc([C]=O)cc(Br)n1 + [OH]; 4.795
O-H: C=Cc1cc(C([O])=O)cc(Br)n1 + [H]; 4.805
C-H: C=[C]c1cc(C(=O)O)cc(Br)n1 + [H]; 4.822
C-H: [CH]=Cc1cc(C(=O)O)cc(Br)n1 + [H]; 4.856
C-C: [CH]=C + O=C(O)c1c[c]nc(Br)c1; 4.972
C-H: C=Cc1[c]c(C(=O)O)cc(Br)n1 + [H]; 4.997
C-H: C=Cc1cc(C(=O)O)[c]c(Br)n1 + [H]; 5.030